Computed conformers (isolated molecules, atoms numbered as in the SMILES, hydrogens last, machine-learned potential, ±0.1 kcal/mol)

C=CC[C@H](O)CC(=O)CF:

conformer	shape	relative energy (kcal/mol)
1	C1-C2-C3-C4 120°; C2-C3-C4-O5 60°; C3-C4-O5-H17 173°; C3-C4-C6-C7 -180°; C4-C6-C7-O8 -5°; hydrogen bond O5-H···O8 2.11 Å	0.00
2	C1-C2-C3-C4 12°; C2-C3-C4-O5 -169°; C3-C4-O5-H17 173°; C3-C4-C6-C7 -180°; C4-C6-C7-O8 -2°; hydrogen bond O5-H···O8 2.15 Å	1.32
3	C1-C2-C3-C4 -109°; C2-C3-C4-O5 66°; C3-C4-O5-H17 171°; C3-C4-C6-C7 -177°; C4-C6-C7-O8 -5°; hydrogen bond O5-H···O8 2.14 Å	1.59
4	C1-C2-C3-C4 117°; C2-C3-C4-O5 70°; C3-C4-O5-H17 -87°; C3-C4-C6-C7 74°; C4-C6-C7-O8 36°; hydrogen bond O5-H···O8 1.93 Å	1.79
5	C1-C2-C3-C4 -121°; C2-C3-C4-O5 -171°; C3-C4-O5-H17 -69°; C3-C4-C6-C7 172°; C4-C6-C7-O8 -115°	2.56

C=CC[C@H](O)CC(=O)Cc1ccc(Cl)cc1:

conformer	shape	relative energy (kcal/mol)
1	C1-C2-C3-C4 -122°; C2-C3-C4-O5 -63°; C3-C4-O5-H23 176°; C3-C4-C6-C7 -178°; C4-C6-C7-O8 -12°; hydrogen bond O5-H···O8 2.08 Å	0.00
2	C1-C2-C3-C4 -122°; C2-C3-C4-O5 -62°; C3-C4-O5-H23 176°; C3-C4-C6-C7 -179°; C4-C6-C7-O8 -12°; hydrogen bond O5-H···O8 2.07 Å	0.44
3	C1-C2-C3-C4 108°; C2-C3-C4-O5 -59°; C3-C4-O5-H23 39°; C3-C4-C6-C7 51°; C4-C6-C7-O8 -110°	0.60
4	C1-C2-C3-C4 121°; C2-C3-C4-O5 60°; C3-C4-O5-H23 175°; C3-C4-C6-C7 -178°; C4-C6-C7-O8 -8°; hydrogen bond O5-H···O8 2.08 Å	0.95
5	C1-C2-C3-C4 122°; C2-C3-C4-O5 -64°; C3-C4-O5-H23 175°; C3-C4-C6-C7 -178°; C4-C6-C7-O8 -9°; hydrogen bond O5-H···O8 2.09 Å	1.34

C=CCCC(=O)C[C@H](O)C(C)=O:

conformer	shape	relative energy (kcal/mol)
1	C1-C2-C3-C4 -119°; C2-C3-C4-C5 -177°; C3-C4-C5-O6 -1°; C4-C5-C7-C8 -111°; C5-C7-C8-O9 61°; hydrogen bond O9-H···O12 1.96 Å	0.00
2	C1-C2-C3-C4 0°; C2-C3-C4-C5 179°; C3-C4-C5-O6 -8°; C4-C5-C7-C8 160°; C5-C7-C8-O9 66°; hydrogen bond O9-H···O6 2.03 Å	0.05
3	C1-C2-C3-C4 -117°; C2-C3-C4-C5 -177°; C3-C4-C5-O6 -3°; C4-C5-C7-C8 147°; C5-C7-C8-O9 65°; hydrogen bond O9-H···O6 1.96 Å	0.69
4	C1-C2-C3-C4 1°; C2-C3-C4-C5 -179°; C3-C4-C5-O6 -123°; C4-C5-C7-C8 154°; C5-C7-C8-O9 67°; hydrogen bond O9-H···O6 2.01 Å	1.26
5	C1-C2-C3-C4 1°; C2-C3-C4-C5 71°; C3-C4-C5-O6 -115°; C4-C5-C7-C8 -121°; C5-C7-C8-O9 66°; hydrogen bond O9-H···O12 1.96 Å	1.27